Distorted molecules, calculated positions (Å) and forces (eV/Å, ±0.009). Atoms in the order of the SMILES, hydrogens last

Nc1ccc([C@@H]2C=CCC[C@H]2O)cc1

Energy above the relaxed shape: 7.99 eV

Positions:
N1 -1.32 -1.83 4.30
C2 -0.91 -1.42 3.09
C3 0.09 -0.81 2.68
C4 0.71 -0.28 1.38
C5 -0.32 -0.61 0.12
C6 0.04 -0.19 -1.09
C7 1.50 -0.44 -1.42
C8 2.24 0.37 -2.07
C9 1.70 1.74 -2.70
C10 0.23 1.92 -2.48
C11 -0.11 1.46 -1.13
O12 -1.56 1.73 -1.02
C13 -1.39 -1.36 0.53
C14 -1.72 -1.70 1.90
H15 -0.49 -1.92 4.85
H16 -1.94 -2.39 4.20
H17 0.84 -0.52 3.55
H18 1.42 0.27 1.12
H19 -0.71 -0.65 -1.89
H20 1.83 -1.37 -1.27
H21 3.38 0.03 -2.48
H22 2.25 2.57 -2.05
H23 1.96 1.91 -3.78
H24 -0.27 1.32 -3.21
H25 -0.01 3.00 -2.49
H26 0.37 1.87 -0.38
H27 -1.94 1.36 -0.29
H28 -2.34 -1.58 -0.28
H29 -2.75 -2.29 2.08

Forces:
N1 10.48 9.76 1.91
C2 -8.06 -3.54 -4.69
C3 13.46 7.75 -1.26
C4 -13.08 -7.80 0.66
C5 2.51 -1.44 10.32
C6 0.57 3.42 -6.58
C7 -3.18 0.57 0.11
C8 3.87 2.85 -4.82
C9 3.05 0.71 1.78
C10 0.61 0.80 0.05
C11 -5.71 -4.59 -3.21
O12 2.76 1.85 -3.23
C13 -4.45 -0.79 0.02
C14 -2.34 -1.50 -0.24
H15 -0.74 -0.78 0.91
H16 -9.70 -9.74 -0.25
H17 -1.13 -0.47 -1.42
H18 6.34 4.38 -0.89
H19 1.59 1.16 1.10
H20 1.32 -3.52 1.16
H21 -3.19 1.04 1.47
H22 -0.84 -1.37 -1.54
H23 0.09 -0.49 1.20
H24 -0.76 0.18 -0.31
H25 -0.19 -0.43 -0.64
H26 2.47 1.88 3.56
H27 -1.16 -1.73 3.26
H28 3.02 0.43 2.18
H29 2.37 1.40 -0.62

C#CCC1=C[C@@H]([Si](C)(C)C)C1

Energy above the relaxed shape: 1.84 eV

Positions:
C1 -0.74 1.58 -3.77
C2 -0.14 2.13 -2.87
C3 0.30 2.82 -1.66
C4 0.66 1.77 -0.59
C5 0.25 1.62 0.55
C6 0.86 0.33 0.84
Si7 -0.12 -1.17 1.06
C8 0.84 -2.74 0.94
C9 -1.00 -1.12 2.71
C10 -1.43 -1.14 -0.26
C11 1.46 0.55 -0.60
H12 -1.12 1.22 -4.73
H13 -0.30 3.53 -1.34
H14 1.36 3.26 -1.95
H15 -0.40 2.22 1.24
H16 1.73 0.32 1.56
H17 1.40 -2.72 -0.08
H18 0.17 -3.63 1.02
H19 1.63 -2.78 1.73
H20 -1.66 -0.19 2.83
H21 -0.29 -1.06 3.53
H22 -1.70 -1.85 2.91
H23 -1.08 -1.12 -1.23
H24 -2.12 -2.11 -0.16
H25 -2.18 -0.27 -0.17
H26 1.21 -0.18 -1.30
H27 2.56 0.70 -0.65

Forces:
C1 -0.20 -0.34 -1.63
C2 -0.80 0.41 0.54
C3 6.20 -3.58 -1.95
C4 1.03 2.88 -7.86
C5 -4.75 1.22 9.52
C6 3.47 -0.47 0.52
Si7 -2.05 -0.55 0.27
C8 1.38 -0.48 -1.05
C9 0.07 3.02 0.04
C10 -3.48 -0.87 1.98
C11 1.88 -0.33 0.08
H12 0.39 0.23 1.23
H13 -2.61 2.91 1.35
H14 -2.05 -0.30 0.55
H15 0.59 -0.55 -1.01
H16 -0.85 0.24 -0.17
H17 -0.95 -0.34 1.54
H18 0.68 0.70 -0.19
H19 -0.52 -0.14 -0.44
H20 1.07 -0.74 -0.43
H21 0.20 -0.13 0.26
H22 -1.09 -2.05 0.21
H23 0.81 -0.01 -2.05
H24 1.42 1.82 -0.19
H25 1.20 -1.14 0.05
H26 -0.47 -1.27 -1.39
H27 -0.56 -0.09 0.23

CO[C@@H](NP(C)C)C(=O)O

Energy above the relaxed shape: 0.43 eV

Positions:
C1 2.73 0.01 0.86
O2 1.24 -0.28 0.95
C3 0.52 0.83 0.48
N4 -0.71 0.40 -0.07
P5 -0.65 -0.50 -1.58
C6 -2.34 -0.25 -2.14
C7 -0.75 -2.23 -0.96
C8 0.19 1.68 1.67
O9 -0.80 1.58 2.35
O10 1.19 2.53 2.00
H11 3.18 -0.97 1.11
H12 2.99 0.76 1.54
H13 3.01 0.28 -0.12
H14 1.08 1.46 -0.21
H15 -1.41 0.17 0.61
H16 -3.04 -0.46 -1.36
H17 -2.55 -0.93 -2.97
H18 -2.49 0.81 -2.47
H19 0.13 -2.51 -0.40
H20 -0.85 -2.88 -1.85
H21 -1.64 -2.37 -0.35
H22 0.95 2.95 2.78

Forces:
C1 -2.12 -2.82 0.44
O2 2.91 0.66 -0.44
C3 -1.28 -0.15 0.10
N4 0.38 0.05 -2.16
P5 0.80 0.37 1.46
C6 -0.04 0.93 -0.70
C7 -0.52 -0.18 -0.94
C8 -0.23 0.43 1.44
O9 0.15 0.01 -0.32
O10 0.74 -1.20 -2.38
H11 -0.10 0.65 0.03
H12 0.39 1.06 1.14
H13 -0.01 0.32 -1.16
H14 0.21 -0.30 -0.38
H15 -0.31 -0.16 0.52
H16 -0.66 -0.16 0.69
H17 0.02 0.12 -0.13
H18 0.17 -0.97 0.16
H19 0.12 0.13 0.01
H20 0.11 0.13 0.43
H21 0.01 0.00 0.12
H22 -0.72 1.10 2.08

NC[C@@H](COC(F)(F)F)c1ccc(N)cc1

Energy above the relaxed shape: 2.22 eV

Positions:
N1 -2.29 -1.80 0.15
C2 -1.06 -1.70 1.04
C3 -0.73 -0.14 0.94
C4 0.39 0.21 1.92
O5 -0.11 0.04 3.16
C6 0.84 0.22 4.18
F7 0.14 0.03 5.36
F8 1.24 1.50 4.15
F9 1.82 -0.53 4.21
C10 -0.15 0.11 -0.53
C11 -0.94 1.14 -1.26
C12 -0.49 1.47 -2.52
C13 0.57 0.79 -3.17
N14 0.99 1.10 -4.49
C15 1.26 -0.15 -2.37
C16 0.88 -0.43 -1.14
H17 -2.55 -2.75 0.31
H18 -1.93 -1.73 -0.84
H19 -1.48 -1.78 2.03
H20 -0.26 -2.25 0.80
H21 -1.62 0.48 1.12
H22 0.73 1.20 1.84
H23 1.28 -0.42 1.65
H24 -1.83 1.69 -0.83
H25 -1.04 2.18 -3.14
H26 1.89 0.90 -4.65
H27 0.66 2.04 -4.78
H28 2.17 -0.60 -2.84
H29 1.40 -1.21 -0.54

Forces:
N1 2.10 -0.34 -0.57
C2 -4.47 5.56 -0.05
C3 2.24 -1.57 -1.78
C4 1.09 -0.80 -3.07
O5 0.84 -1.25 4.52
C6 -6.13 3.11 0.63
F7 0.74 0.27 -1.34
F8 0.31 -0.30 0.19
F9 3.37 -2.68 -0.58
C10 -6.57 4.36 2.41
C11 1.37 -0.95 0.74
C12 -0.53 -0.13 -1.44
C13 0.45 0.07 1.40
N14 -4.95 1.58 1.40
C15 2.06 0.92 -5.24
C16 1.84 -3.39 3.16
H17 -0.71 -0.64 -0.52
H18 -0.66 -0.24 1.29
H19 0.33 -0.80 0.63
H20 2.58 -2.09 -0.66
H21 0.29 -0.44 -0.20
H22 0.24 1.41 -0.60
H23 -0.67 0.16 0.59
H24 1.25 -0.95 -0.36
H25 -0.01 0.16 0.25
H26 3.81 -0.55 -0.88
H27 0.73 -1.21 0.19
H28 -0.94 0.18 0.63
H29 0.01 0.57 -0.73

FC(F)(F)OC[C@@H](Cl)c1ccco1

Energy above the relaxed shape: 0.69 eV

Positions:
F1 1.62 -1.17 -2.35
C2 0.63 -0.38 -2.77
F3 1.15 0.66 -3.39
F4 0.01 -1.01 -3.55
O5 -0.13 0.06 -1.76
C6 -0.82 -0.96 -1.02
C7 -1.40 -0.26 0.19
Cl8 -2.42 -1.49 1.03
C9 -0.38 0.30 1.10
C10 -0.25 1.51 1.68
C11 0.96 1.45 2.45
C12 1.46 0.21 2.26
O13 0.65 -0.51 1.44
H14 -1.61 -1.39 -1.63
H15 -0.12 -1.73 -0.71
H16 -2.08 0.53 -0.12
H17 -0.92 2.35 1.58
H18 1.40 2.23 3.04
H19 2.33 -0.30 2.62

Forces:
F1 0.95 -0.09 0.71
C2 3.96 4.00 5.08
F3 0.65 0.97 0.09
F4 -5.50 -5.51 -6.88
O5 -0.12 0.56 1.05
C6 0.13 0.12 -0.09
C7 0.00 -0.01 -0.01
Cl8 -0.02 0.00 0.01
C9 0.00 0.00 0.01
C10 0.02 -0.02 0.01
C11 -0.01 -0.02 -0.03
C12 -0.02 0.01 0.00
O13 0.00 0.01 0.00
H14 -0.05 -0.03 0.01
H15 0.00 -0.01 0.01
H16 0.01 0.00 0.00
H17 -0.01 0.00 0.00
H18 0.00 0.01 0.01
H19 0.00 0.00 0.00

CCOP(=O)(O)O

Energy above the relaxed shape: 0.44 eV

Positions:
C1 1.89 -1.26 -0.30
C2 0.83 -0.33 -0.67
O3 -0.06 -0.15 0.52
P4 -1.32 0.67 0.38
O5 -2.24 0.31 -0.62
O6 -0.83 2.19 0.33
O7 -1.92 0.56 1.89
H8 2.51 -0.86 0.46
H9 1.51 -2.23 0.00
H10 2.52 -1.44 -1.20
H11 0.12 -0.78 -1.44
H12 1.13 0.61 -1.00
H13 -1.46 2.73 -0.08
H14 -2.63 -0.12 1.90

Forces:
C1 1.35 -1.06 -0.96
C2 -3.65 -1.85 -0.04
O3 2.61 -0.71 -0.52
P4 0.24 2.22 4.17
O5 -2.54 -0.93 -3.05
O6 1.48 -1.96 0.92
O7 -0.18 -0.37 -1.07
H8 0.37 0.20 0.55
H9 -0.15 0.09 0.12
H10 -0.37 0.17 0.58
H11 1.01 0.56 0.69
H12 0.73 1.77 -0.42
H13 -1.49 1.29 -0.96
H14 0.58 0.58 -0.01

COC(=O)C(=O)CCC(=O)B(O)O

Energy above the relaxed shape: 0.37 eV

Positions:
C1 -2.06 -2.22 1.52
O2 -1.28 -2.31 0.37
C3 -0.92 -1.14 -0.13
O4 -1.24 -0.07 0.32
C5 -0.01 -1.28 -1.39
O6 0.11 -2.36 -1.93
C7 0.55 0.02 -1.89
C8 1.78 0.42 -1.10
C9 1.44 0.85 0.29
O10 1.85 0.27 1.32
B11 0.50 2.15 0.58
O12 0.08 2.90 -0.43
O13 0.24 2.47 1.87
H14 -2.23 -3.27 1.92
H15 -3.04 -1.71 1.32
H16 -1.53 -1.67 2.35
H17 0.88 -0.14 -2.91
H18 -0.14 0.79 -1.86
H19 2.47 -0.39 -0.97
H20 2.25 1.27 -1.59
H21 -0.42 3.67 -0.17
H22 0.62 1.80 2.49

Forces:
C1 -1.49 -0.28 2.44
O2 0.43 -0.37 -0.51
C3 0.87 -0.44 -0.76
O4 -0.26 0.71 0.24
C5 -0.93 -0.64 -0.14
O6 0.16 0.95 0.43
C7 1.41 -1.71 -0.50
C8 0.55 -0.01 0.84
C9 -0.34 0.66 1.98
O10 -0.28 0.32 -1.59
B11 0.71 -1.26 1.43
O12 -0.32 0.77 -1.28
O13 0.30 -0.63 0.57
H14 0.20 1.29 -0.90
H15 1.14 -0.63 0.24
H16 -0.45 -0.36 -1.06
H17 -0.13 -0.13 -0.24
H18 -1.49 1.33 0.13
H19 0.32 -0.26 -0.43
H20 0.05 -0.10 -0.03
H21 -0.11 0.07 0.10
H22 -0.32 0.72 -0.97

CS(=O)(=O)/C=C\S

Energy above the relaxed shape: 0.71 eV

Positions:
C1 1.62 0.34 0.47
S2 0.62 -0.47 -0.79
O3 0.32 0.61 -1.77
O4 1.25 -1.70 -1.15
C5 -0.74 -0.91 0.10
C6 -1.82 -0.02 0.42
S7 -2.13 1.50 0.04
H8 1.01 1.17 0.85
H9 2.55 0.63 -0.01
H10 1.87 -0.41 1.24
H11 -0.80 -1.91 0.50
H12 -2.61 -0.48 1.02
H13 -1.10 1.74 -0.87

Forces:
C1 -0.26 -0.75 -0.01
S2 0.97 2.85 -0.59
O3 0.25 -2.08 1.45
O4 0.49 -0.50 -0.77
C5 -4.33 1.84 1.47
C6 3.15 -6.12 0.09
S7 -0.20 4.34 -1.67
H8 0.54 -0.23 -0.08
H9 -0.08 0.38 -0.10
H10 -0.37 0.43 -0.28
H11 0.23 0.06 -0.23
H12 0.29 0.16 -0.03
H13 -0.68 -0.38 0.74